Calculated geometry (gas phase, Å, at the energy minimum)

CS/N=C\C=C\CN, C5H10N2S

18
CS/N=C\C=C\CN C5H10N2S
C 2.0438 3.1338 1.6611
N -0.3547 -1.9360 -2.5507
H -1.1647 -3.3337 -1.2538
H 2.4385 2.7077 2.5786
H 2.8437 3.6275 1.1123
S 1.4201 1.8382 0.5944
N 0.2325 1.2526 1.6457
C -0.4529 -0.4580 0.0142
H -2.0090 -1.7606 0.5109
C -1.2831 -1.4760 -0.2463
C -0.5016 0.2652 1.2747
H 1.2571 3.8488 1.8832
H -1.2437 -0.0586 2.0006
H 0.5930 -2.0170 -2.2069
H -0.4804 -0.9773 -2.8467
H -2.3126 -2.2242 -1.9381
H 0.2819 -0.1504 -0.7203
C -1.3079 -2.2819 -1.5128

Rotational constants (GHz): 4.562, 0.653, 0.577

CS/N=C\C=C/Cc1ccccc1, C11H13NS

26
CS/N=C\C=C/Cc1ccccc1 C11H13NS
C -1.5959 0.9311 -2.8519
S 3.4814 -1.9834 1.6936
H 5.7166 -2.6096 2.0213
H 5.4184 -0.9885 2.6871
C -3.7754 1.1791 -1.8682
H -3.3923 1.2808 -3.9777
H -0.4878 1.3663 1.0951
H 0.9080 -2.1370 1.2969
C 0.6426 -1.0902 1.2112
H -1.3712 -1.5862 1.0185
H -3.8555 1.0361 0.2728
C -3.2205 1.0040 -0.6034
C -1.0467 0.7522 -1.5890
C 5.2340 -1.6500 1.8460
H 0.0162 0.5734 -1.4827
H -2.0153 0.7339 1.6736
H -0.9583 0.9009 -3.7242
H -4.8388 1.3439 -1.9708
C -0.6547 -0.7736 1.0630
H 1.5138 0.9165 1.0994
C -2.9640 1.1445 -2.9949
H 5.6156 -1.2118 0.9287
C 1.7373 -0.1343 1.2512
C -1.8531 0.7925 -0.4506
N 2.9855 -0.3898 1.4375
C -1.2397 0.5990 0.9174

Rotational constants (GHz): 2.276, 0.230, 0.218

CS/N=C\C=C\Cc1ccccc1, C11H13NS

26
CS/N=C\C=C\Cc1ccccc1 C11H13NS
C 0.5166 -1.8954 -0.9854
H -0.7637 -3.2260 0.0524
C -2.1886 -0.1874 2.2878
S 2.3330 1.9934 -0.2299
C 3.6923 3.1510 -0.3671
H 3.9022 3.3635 -1.4113
C -2.4077 -0.3418 -0.4745
C -1.6211 -1.2735 0.2010
H 0.5242 0.0598 -0.2048
H -2.4908 -0.3987 -1.5524
N 3.0646 0.7129 -1.0567
C -2.9721 0.7363 1.6048
H -0.9064 -1.9003 2.1226
C -1.5181 -1.1845 1.5881
H 4.5761 2.7536 0.1232
C 2.4156 -0.3861 -1.2099
C 1.0730 -0.6998 -0.7491
H -3.4955 1.5109 2.1469
H 2.9468 -1.1658 -1.7509
H -1.4191 -2.6210 -1.4465
H 3.3735 4.0625 0.1352
C -0.8578 -2.3229 -0.5567
C -3.0807 0.6566 0.2207
H -3.6888 1.3703 -0.3170
H -2.1002 -0.1326 3.3636
H 1.0930 -2.6350 -1.5340

Rotational constants (GHz): 1.064, 0.366, 0.302

CS/N=C\C=C/Cl, C4H6ClNS

13
CS/N=C\C=C/Cl C4H6ClNS
H -0.4195 -3.0447 -2.2117
S 1.1959 1.0065 0.1841
C 1.3137 2.4362 1.2555
H -1.9045 -0.7307 0.4143
H 2.3028 2.8616 1.0956
C -0.8984 -2.4254 -1.4707
H 1.2083 2.1352 2.2934
N -0.3618 0.5381 0.6246
C -0.9005 -0.4961 0.0793
H 0.5540 3.1661 0.9921
C -0.3023 -1.3606 -0.9222
Cl -2.4902 -2.9462 -1.0744
H 0.7024 -1.1401 -1.2599

Rotational constants (GHz): 8.924, 0.607, 0.570

CS/N=C/C=C/P(C)C, C6H12NPS

21
CS/N=C/C=C/P(C)C C6H12NPS
H 0.3072 -0.0716 -2.6674
H -0.9307 -0.3199 -3.9190
C -0.9125 -1.1317 -0.2419
H 0.5456 -2.6430 -2.2633
N 0.5360 1.3062 1.9756
H -1.0259 -1.9527 0.4628
C -0.3934 0.0226 0.2131
C 0.0293 0.1902 1.5890
C 1.5964 3.1125 3.5562
H -1.2180 0.8417 -2.6294
H -0.7513 -3.7250 -1.7140
H -0.0985 -0.6637 2.2597
H 2.3981 3.2220 2.8316
P -1.5756 -1.4471 -1.8901
H 1.9746 3.3275 4.5538
S 1.0187 1.4188 3.5884
C -0.7651 -0.1212 -2.8607
C -0.5151 -2.8764 -2.3548
H -0.2633 0.8847 -0.4295
H -0.7353 -3.1620 -3.3828
H 0.7789 3.7881 3.3224

Rotational constants (GHz): 3.889, 0.333, 0.318

CS/N=C/C=C\P(C)C, C6H12NPS

21
CS/N=C/C=C\P(C)C C6H12NPS
H 2.3691 -1.4631 -2.0120
H -1.1347 -0.8033 0.0962
C 1.0718 0.7508 -0.3673
H -3.5461 -2.0463 4.3576
H -1.8125 -1.7453 4.6007
C 0.4806 0.4884 0.8125
H -2.9376 -0.3768 4.3878
H 1.9483 1.3955 -0.3630
N -1.1564 -0.5301 2.1697
H 2.0447 -0.8140 -3.6206
H 1.4708 2.2486 -2.7609
P 0.5211 0.1158 -1.9810
C -2.7107 -1.3986 4.0979
S -2.5117 -1.5205 2.3234
C 0.5358 1.7048 -2.9053
H 0.8765 0.9118 1.7285
H -0.2936 2.3275 -2.5745
C -0.6908 -0.3515 0.9836
C 2.1295 -0.5566 -2.5651
H 0.4055 1.5001 -3.9677
H 2.9402 0.1629 -2.4404

Rotational constants (GHz): 3.417, 0.368, 0.364